**Enthalpies of homolysis (calculated, isolated molecules, 298.15 K, some bonds left out, ±0.5 kcal/mol)**

CC#CCOC:

bond	radicals formed	enthalpy of homolysis (kcal/mol)
C-C	methyl radical, [CH3] + [C]#CCOC	125.4
C-C	[C]#CC + [CH2]OC	118.9
C-H	[CH2]OCC#CC + hydrogen atom, [H]	96.7
C-H	[CH2]C#CCOC + hydrogen atom, [H]	91.1
C-O	CC#CC[O] + methyl radical, [CH3]	84.4
C-H	CC#C[CH]OC + hydrogen atom, [H]	84.1
C-O	[CH2]C#CC + methoxy radical, C[O]	72.0

N#Cc1ccc(C(F)(F)F)cc1O:

bond	radicals formed	enthalpy of homolysis (kcal/mol)
C-C	[C]#N + Oc1[c]ccc(C(F)(F)F)c1	134.6
C-H	N#Cc1ccc(C(F)(F)F)[c]c1O + hydrogen atom, [H]	117.1
C-F	N#Cc1ccc([C](F)F)cc1O + fluorine atom, [F]	117.0
C-H	N#Cc1c[c]c(C(F)(F)F)cc1O + hydrogen atom, [H]	115.7
C-O	N#Cc1[c]cc(C(F)(F)F)cc1 + hydroxyl radical, [OH]	115.3
C-H	N#Cc1[c]cc(C(F)(F)F)cc1O + hydrogen atom, [H]	115.0
C-C	N#Cc1cc[c]cc1O + F[C](F)F	108.9
O-H	N#Cc1ccc(C(F)(F)F)cc1[O] + hydrogen atom, [H]	92.6

CC(=O)NCC(=O)CC(O)N(C)C:

bond	radicals formed	enthalpy of homolysis (kcal/mol)
N-H	CC(=O)[N]CC(=O)CC(O)N(C)C + hydrogen atom, [H]	108.9
O-H	CC(=O)NCC(=O)CC([O])N(C)C + hydrogen atom, [H]	107.0
C-H	[CH2]C(=O)NCC(=O)CC(O)N(C)C + hydrogen atom, [H]	98.5
C-N	acetyl radical, C[C]=O + CN(C)C(O)CC(=O)C[NH]	97.3
C-H	[CH2]N(C)C(O)CC(=O)CNC(C)=O + hydrogen atom, [H]	94.0
C-H	CC(=O)NCC(=O)[CH]C(O)N(C)C + hydrogen atom, [H]	93.7
C-H	CC(=O)NCC(=O)C[C](O)N(C)C + hydrogen atom, [H]	92.5
C-O	CC(=O)NCC(=O)C[CH]N(C)C + hydroxyl radical, [OH]	92.3
C-N	CC([NH])=O + [CH2]C(=O)CC(O)N(C)C	92.2
C-C	methyl radical, [CH3] + CN(C)C(O)CC(=O)CN[C]=O	89.3
C-C	CC(=O)NC[C]=O + [CH2]C(O)N(C)C	88.3
C-C	[CH2]C(=O)CNC(C)=O + CN(C)[CH]O	80.4
C-C	[CH2]NC(C)=O + CN(C)C(O)C[C]=O	79.8
C-N	C[N]C(O)CC(=O)CNC(C)=O + methyl radical, [CH3]	79.4
C-N	CC(=O)NCC(=O)C[CH]O + C[N]C	79.1

CC(=O)c1coc(O)c1:

bond	radicals formed	enthalpy of homolysis (kcal/mol)
C-H	CC(=O)c1[c]c(O)oc1 + hydrogen atom, [H]	122.3
C-H	CC(=O)c1[c]oc(O)c1 + hydrogen atom, [H]	120.2
C-O	CC(=O)c1c[c]oc1 + hydroxyl radical, [OH]	118.4
C-C	acetyl radical, C[C]=O + Oc1c[c]co1	105.3
C-H	[CH2]C(=O)c1coc(O)c1 + hydrogen atom, [H]	96.5
C-C	methyl radical, [CH3] + O=[C]c1coc(O)c1	85.3
O-H	CC(=O)c1coc([O])c1 + hydrogen atom, [H]	69.2

C#CC1CCCC(OP(=O)(O)O)C1:

bond	radicals formed	enthalpy of homolysis (kcal/mol)
C-H	[C]#CC1CCCC(OP(=O)(O)O)C1 + hydrogen atom, [H]	133.4
O-P	C#CC1CCCC(O[P](=O)O)C1 + hydroxyl radical, [OH]	124.8
C-C	[C]#C + O=P(O)(O)OC1C[CH]CCC1	124.2
O-H	C#CC1CCCC(OP([O])(=O)O)C1 + hydrogen atom, [H]	115.3
O-P	C#CC1CCCC([O])C1 + O=[P](O)O	114.7
C-H	C#CC1CC[CH]C(OP(=O)(O)O)C1 + hydrogen atom, [H]	100.5
C-H	C#CC1[CH]C(OP(=O)(O)O)CCC1 + hydrogen atom, [H]	100.4
C-H	C#CC1[CH]CCC(OP(=O)(O)O)C1 + hydrogen atom, [H]	100.1
C-H	C#CC1C[CH]CC(OP(=O)(O)O)C1 + hydrogen atom, [H]	99.4
C-H	C#CC1CCC[C](OP(=O)(O)O)C1 + hydrogen atom, [H]	98.3
C-O	C#CC1C[CH]CCC1 + [O]P(=O)(O)O	95.6
C-H	C#C[C]1CCCC(OP(=O)(O)O)C1 + hydrogen atom, [H]	86.1

FC(F)(F)Oc1ncns1:

bond	radicals formed	enthalpy of homolysis (kcal/mol)
C-F	fluorine atom, [F] + F[C](F)Oc1ncns1	126.9
C-H	FC(F)(F)Oc1n[c]ns1 + hydrogen atom, [H]	113.8
C-O	[O]C(F)(F)F + [c]1ncns1	108.0
C-O	F[C](F)F + [O]c1ncns1	76.0

CC(CF)C(C)(C)C:

bond	radicals formed	enthalpy of homolysis (kcal/mol)
C-F	[CH2]C(C)C(C)(C)C + fluorine atom, [F]	112.2
C-H	[CH2]C(C)(C)C(C)CF + hydrogen atom, [H]	101.8
C-H	[CH2]C(CF)C(C)(C)C + hydrogen atom, [H]	101.5
C-H	CC([CH]F)C(C)(C)C + hydrogen atom, [H]	99.1
C-H	C[C](CF)C(C)(C)C + hydrogen atom, [H]	96.4
C-C	C[CH]C(C)(C)C + [CH2]F	88.6
C-C	methyl radical, [CH3] + CC(C)(C)[CH]CF	87.0
C-C	C[C](C)C(C)CF + methyl radical, [CH3]	85.1
C-C	C[CH]CF + tert-butyl radical, C[C](C)C	82.8